Distorted molecules: calculated positions (bohr) and forces (hartree/bohr, ±0.00018); atoms in the order of the SMILES, hydrogens last

# CSC[C@@](N)(C#N)CCl

Energy above the relaxed shape: 0.1162 hartree

atom	x (bohr)	y (bohr)	z (bohr)	Fx (hartree/bohr)	Fy (hartree/bohr)	Fz (hartree/bohr)
C1	3.690	3.235	1.730	0.0111	0.0188	-0.0838
S2	1.136	3.824	-0.497	0.0096	0.0120	-0.0029
C3	-1.199	1.642	0.512	0.1075	-0.0702	-0.0236
C4	-0.984	-1.026	-0.887	0.0108	-0.0292	0.0743
N5	-1.260	-0.855	-3.455	0.0945	0.0282	-0.1066
C6	1.432	-2.500	0.164	0.0997	-0.0661	0.0004
N7	3.375	-3.809	0.546	-0.1258	0.0864	-0.0227
C8	-3.300	-2.666	-0.188	0.1491	-0.0108	0.0924
Cl9	-3.148	-3.396	3.277	-0.0034	0.0071	-0.0075
H10	5.157	4.607	1.298	-0.0017	0.0003	0.0019
H11	3.053	3.389	3.467	-0.0305	0.0136	0.0870
H12	4.362	1.426	1.438	0.0179	-0.0366	-0.0065
H13	-1.043	1.253	2.418	-0.0068	-0.0005	0.0408
H14	-2.786	2.199	-0.170	-0.1096	0.0473	-0.0295
H15	0.382	0.464	-4.205	-0.0601	-0.0341	0.0277
H16	-0.604	-2.502	-4.454	-0.0218	0.0251	0.0270
H17	-3.151	-4.457	-0.719	-0.0021	-0.0684	-0.0441
H18	-4.784	-1.730	-0.307	-0.1385	0.0770	-0.0243

# O=C(CCF)Cc1ccccc1

Energy above the relaxed shape: 0.1715 hartree

atom	x (bohr)	y (bohr)	z (bohr)	Fx (hartree/bohr)	Fy (hartree/bohr)	Fz (hartree/bohr)
O1	-4.579	0.349	-2.486	0.0010	-0.0126	0.0058
C2	-2.945	-0.996	-1.625	0.0387	0.0124	0.0074
C3	-2.998	-2.513	0.822	-0.1339	-0.0401	-0.0950
C4	-5.546	-2.033	2.278	0.0946	-0.0160	-0.0414
F5	-5.488	-3.552	4.208	-0.0162	-0.0406	0.0566
C6	-0.176	-1.161	-2.780	-0.1493	-0.0948	-0.1575
C7	1.454	0.222	-1.537	0.1167	0.1686	0.0833
C8	3.662	-0.697	-0.376	0.0260	-0.0493	0.0296
C9	5.474	0.571	1.152	-0.0641	0.0739	-0.0448
C10	5.163	3.473	1.177	0.0190	-0.1589	0.0007
C11	3.186	4.429	0.145	-0.1263	-0.0281	-0.0882
C12	1.134	2.997	-1.338	0.1575	-0.0971	0.0788
H13	-2.960	-4.601	-0.074	-0.0006	0.0405	0.0315
H14	-1.541	-2.176	1.880	0.0887	0.0159	0.0595
H15	-7.028	-2.130	1.126	-0.0660	-0.0351	-0.0516
H16	-5.818	-0.218	2.758	0.0120	0.0734	0.0334
H17	0.105	-3.279	-3.131	0.0091	0.0291	0.0128
H18	-0.478	-0.363	-4.972	0.0074	-0.0196	0.0541
H19	3.776	-2.852	-0.507	0.0042	0.0299	0.0045
H20	6.778	-0.300	2.372	0.0167	-0.0127	0.0040
H21	6.359	4.395	2.254	0.0585	0.0506	0.0477
H22	2.688	6.288	0.108	-0.0009	0.0544	0.0080
H23	-0.377	3.840	-1.893	-0.0929	0.0562	-0.0391

# CSCC(=O)/N=C/C#N

Energy above the relaxed shape: 0.0095 hartree

atom	x (bohr)	y (bohr)	z (bohr)	Fx (hartree/bohr)	Fy (hartree/bohr)	Fz (hartree/bohr)
C1	3.819	-2.201	-1.272	-0.0045	-0.0298	-0.0102
S2	2.945	1.036	-1.049	-0.0002	0.0087	0.0109
C3	1.593	1.015	2.185	0.0167	0.0107	-0.0119
C4	-0.825	-0.325	1.920	-0.0220	-0.0611	0.0256
O5	-1.160	-2.608	2.403	0.0137	0.0449	-0.0129
N6	-2.897	1.168	1.292	-0.0071	0.0154	-0.0079
C7	-3.693	1.121	-0.963	0.0003	-0.0100	-0.0225
C8	-5.807	2.645	-1.853	0.0562	-0.0395	0.0356
N9	-7.445	3.866	-2.468	-0.0511	0.0373	-0.0229
H10	5.185	-2.784	0.203	-0.0085	0.0054	-0.0084
H11	4.682	-2.528	-3.174	-0.0060	0.0064	0.0163
H12	2.090	-3.430	-1.177	0.0177	0.0100	0.0020
H13	1.325	3.010	2.700	0.0013	-0.0081	-0.0012
H14	2.891	0.054	3.475	-0.0044	0.0019	-0.0030
H15	-2.868	-0.105	-2.451	-0.0022	0.0077	0.0102

# C/N=C(\C)S(C)(=O)=O

Energy above the relaxed shape: 0.0775 hartree

atom	x (bohr)	y (bohr)	z (bohr)	Fx (hartree/bohr)	Fy (hartree/bohr)	Fz (hartree/bohr)
C1	0.916	0.620	4.049	-0.0174	0.0499	0.1842
N2	0.609	-0.572	1.929	-0.0014	-0.0575	-0.1359
C3	-0.213	0.507	-0.059	0.0074	0.0780	0.0360
C4	-1.201	3.497	-0.030	-0.0001	-0.0478	-0.0345
S5	-0.489	-0.891	-2.961	-0.0100	0.0057	-0.0287
C6	0.756	-3.891	-2.398	0.0279	-0.0245	-0.0686
O7	-3.253	-0.996	-3.310	0.0449	-0.0005	-0.0071
O8	1.234	0.443	-4.711	-0.0372	-0.0239	0.0278
H9	1.025	-0.797	5.730	0.0083	0.0156	-0.0281
H10	2.666	1.898	4.488	-0.0344	-0.0164	-0.0226
H11	-1.025	1.516	4.770	0.0404	0.0021	-0.0185
H12	-1.683	4.271	-2.047	0.0164	-0.0154	0.0423
H13	0.063	4.623	1.160	-0.0057	-0.0017	-0.0091
H14	-2.958	3.021	0.917	-0.0073	0.0167	0.0047
H15	-0.161	-4.981	-1.009	-0.0172	-0.0089	0.0116
H16	0.876	-4.844	-4.393	-0.0180	0.0138	0.0350
H17	2.770	-3.877	-2.055	0.0034	0.0147	0.0116

# CC(=O)c1cccc(N(C)C)c1

Energy above the relaxed shape: 0.2036 hartree

atom	x (bohr)	y (bohr)	z (bohr)	Fx (hartree/bohr)	Fy (hartree/bohr)	Fz (hartree/bohr)
C1	1.213	-6.979	2.515	-0.0079	-0.0594	-0.0497
C2	0.630	-5.056	0.382	0.0236	-0.1054	-0.0370
O3	0.540	-6.048	-1.807	-0.0059	0.0465	0.0502
C4	0.565	-2.422	1.019	-0.0031	-0.0256	0.0518
C5	0.919	-1.735	3.655	-0.0146	0.0977	-0.0603
C6	0.721	1.212	3.847	0.0001	-0.0639	0.0551
C7	0.045	2.968	1.957	0.0463	-0.2770	-0.0186
C8	0.123	1.766	-0.379	-0.0418	0.0294	-0.0970
N9	-0.149	3.475	-2.496	-0.0077	0.0162	0.0009
C10	-0.848	6.130	-1.874	-0.1719	-0.1096	-0.0920
C11	-1.242	2.653	-4.981	0.0081	-0.1186	0.1530
C12	0.060	-0.903	-0.983	0.0191	0.0910	0.0745
H13	1.314	-9.176	1.854	-0.0015	0.0590	0.0019
H14	2.930	-6.660	3.422	0.0320	0.0118	0.0132
H15	-0.154	-7.110	3.914	-0.0306	0.0083	0.0279
H16	1.283	-3.070	5.205	-0.0020	0.0160	-0.0108
H17	0.991	1.880	5.836	-0.0042	-0.0019	-0.0200
H18	-0.050	4.604	2.400	-0.0145	0.2072	0.0427
H19	-1.231	6.989	-3.742	0.0080	0.0047	0.0170
H20	0.240	7.035	-0.803	0.0941	0.0720	0.0872
H21	-3.129	6.008	-0.849	0.0643	0.0102	-0.0232
H22	-1.225	3.784	-6.313	-0.0124	0.1325	-0.1132
H23	-0.014	1.362	-5.723	0.0473	-0.0396	-0.0153
H24	-2.834	1.358	-4.936	-0.0203	0.0151	0.0114
H25	0.156	-1.604	-2.764	-0.0043	-0.0165	-0.0495

# CO/C=C/C=C\C=C/[Si](C)(C)C

Energy above the relaxed shape: 0.0200 hartree

atom	x (bohr)	y (bohr)	z (bohr)	Fx (hartree/bohr)	Fy (hartree/bohr)	Fz (hartree/bohr)
C1	5.604	-5.442	6.817	0.0222	0.0201	-0.0020
O2	7.227	-3.349	6.422	-0.0157	0.0268	-0.0206
C3	6.270	-1.560	4.774	0.0422	-0.0015	0.0215
C4	4.129	-1.581	3.481	-0.0226	-0.0026	-0.0059
C5	3.498	0.501	1.814	-0.0192	-0.0171	-0.0052
C6	1.391	0.746	0.354	0.0120	-0.0343	0.0300
C7	-0.622	-1.095	0.302	-0.0324	0.0089	-0.0198
C8	-2.818	-0.879	-1.117	0.0459	-0.0116	0.0308
Si9	-3.657	1.646	-3.193	-0.0006	0.0465	-0.0312
C10	-3.856	4.844	-1.536	-0.0365	-0.0270	0.0202
C11	-6.780	0.979	-4.685	-0.0030	-0.0251	0.0256
C12	-1.292	2.037	-5.860	0.0004	-0.0056	-0.0133
H13	6.631	-6.478	8.144	0.0105	-0.0254	0.0192
H14	3.876	-4.871	7.620	-0.0250	0.0073	0.0069
H15	5.385	-6.421	5.096	-0.0072	-0.0156	-0.0189
H16	7.638	-0.006	4.590	-0.0082	-0.0080	0.0009
H17	2.798	-3.119	3.705	0.0013	0.0007	-0.0009
H18	4.881	1.917	1.665	0.0167	0.0186	-0.0011
H19	1.296	2.314	-0.812	-0.0048	0.0288	-0.0210
H20	-0.432	-2.728	1.498	0.0023	-0.0049	0.0019
H21	-4.076	-2.435	-1.027	-0.0116	-0.0149	0.0046
H22	-4.534	6.296	-2.804	0.0000	0.0036	-0.0037
H23	-5.343	4.626	0.049	0.0227	0.0058	-0.0226
H24	-2.124	5.405	-0.669	0.0124	0.0051	0.0056
H25	-7.423	2.335	-5.987	-0.0059	0.0229	-0.0144
H26	-6.704	-0.785	-5.727	0.0024	-0.0060	-0.0019
H27	-8.261	0.696	-3.236	0.0056	0.0035	-0.0055
H28	-1.822	3.494	-7.268	-0.0022	-0.0049	0.0101
H29	0.594	2.542	-5.213	0.0011	0.0005	0.0034
H30	-1.049	0.281	-6.974	-0.0027	0.0055	0.0071

# N#Cc1ccnc(N)n1

Energy above the relaxed shape: 0.0130 hartree

atom	x (bohr)	y (bohr)	z (bohr)	Fx (hartree/bohr)	Fy (hartree/bohr)	Fz (hartree/bohr)
N1	1.492	2.505	6.559	-0.0156	-0.0310	-0.0952
C2	1.071	1.808	4.417	0.0172	0.0424	0.1207
C3	0.270	1.092	1.982	-0.0014	-0.0210	-0.0157
C4	-1.663	2.321	0.737	-0.0193	0.0290	-0.0113
C5	-2.273	1.450	-1.672	0.0022	-0.0107	-0.0030
N6	-1.108	-0.564	-2.740	-0.0163	0.0287	-0.0046
C7	0.719	-1.559	-1.403	0.0181	-0.0201	0.0474
N8	1.990	-3.549	-2.405	0.0064	0.0067	0.0120
N9	1.405	-0.931	1.059	0.0052	-0.0069	-0.0372
H10	-2.593	3.998	1.562	0.0068	-0.0140	-0.0065
H11	-3.747	2.306	-2.845	0.0055	-0.0019	0.0089
H12	1.253	-4.244	-3.975	-0.0022	-0.0082	-0.0111
H13	3.098	-4.635	-1.286	-0.0064	0.0070	-0.0046

# CN(C)CO[SiH2]CC#N

Energy above the relaxed shape: 0.0397 hartree

atom	x (bohr)	y (bohr)	z (bohr)	Fx (hartree/bohr)	Fy (hartree/bohr)	Fz (hartree/bohr)
C1	-2.384	3.776	1.988	-0.0026	0.0163	0.0031
N2	-2.814	2.256	-0.339	-0.0136	-0.0063	0.0588
C3	-4.838	0.446	0.322	-0.0328	-0.0179	-0.0252
C4	-0.578	1.103	-1.101	-0.0318	-0.0925	-0.0310
O5	0.505	-0.793	0.694	-0.0276	0.0445	0.0140
Si6	2.060	-3.264	0.217	-0.0060	-0.0129	-0.0492
C7	5.373	-2.507	-0.385	0.0600	-0.0053	0.0246
C8	5.663	-0.753	-2.416	0.0007	0.0740	-0.0616
N9	5.786	0.868	-3.987	-0.0041	-0.0557	0.0499
H10	-0.896	5.200	1.562	-0.0084	-0.0113	0.0078
H11	-4.149	4.804	2.405	0.0075	-0.0020	-0.0041
H12	-1.962	2.688	3.782	0.0023	0.0052	-0.0244
H13	-5.230	-0.829	-1.334	0.0070	0.0132	0.0108
H14	-4.575	-0.917	1.923	0.0098	0.0194	-0.0070
H15	-6.709	1.445	0.636	0.0269	-0.0057	-0.0013
H16	0.870	2.354	-1.424	0.0294	0.0316	-0.0126
H17	-1.115	-0.217	-2.802	0.0158	0.0330	0.0223
H18	1.844	-4.982	2.155	-0.0018	-0.0239	0.0366
H19	1.136	-4.611	-2.114	0.0028	0.0049	0.0041
H20	6.515	-4.207	-1.020	-0.0136	0.0133	0.0157
H21	6.390	-1.578	1.365	-0.0199	-0.0220	-0.0311